# Electron affinities of radicals (computed, gas phase, 298.15 K, machine-learned potential, ±0.03 eV)

radical	anion	electron affinity (eV)
O=C([CH]CO)Nc1cccc(CO)c1	O=C([CH-]CO)Nc1cccc(CO)c1	2.246
O=C(CCO)[N]c1cccc(CO)c1	O=C(CCO)[N-]c1cccc(CO)c1	3.132
[O]Cc1cccc(NC(=O)CCO)c1	O=C(CCO)Nc1cccc(C[O-])c1	2.452
C1CCC[N]CC1	C1CCC[N-]CC1	0.750
FC(F)(F)c1ccc(C2[N]C2c2ccco2)cc1	FC(F)(F)c1ccc(C2[N-]C2c2ccco2)cc1	1.964
CN(C)CSC[S]	CN(C)CSC[S-]	2.453
[NH]CCC=CCl	[NH-]CCC=CCl	1.029